**Computed vibrations of C#Cc1ccc(C(=O)N(c2ccccc2)C(C)(C)CSC)cc1, C20H21NOS (gas phase, harmonic)**

Frequencies (harmonic, cm-1): 19, 32, 38, 49, 64, 71, 80, 89, 121, 143, 158, 166, 180, 191, 219, 234, 242, 260, 278, 316, 345, 360, 362, 384, 404, 408, 427, 437, 456, 492, 519, 537, 544, 563, 596, 625, 627, 645, 661, 692, 716, 722, 730, 750, 775, 777, 788, 824, 853, 854, 863, 868, 911, 942, 946, 970, 975, 977, 988, 990, 997, 1008, 1012, 1022, 1036, 1040, 1050, 1095, 1124, 1145, 1167, 1173, 1184, 1192, 1198, 1223, 1249, 1283, 1303, 1306, 1312, 1332, 1332, 1349, 1359, 1385, 1395, 1418, 1431, 1461, 1476, 1485, 1488, 1493, 1502, 1505, 1526, 1531, 1542, 1601, 1631, 1646, 1656, 1702, 2165, 3036, 3044, 3046, 3064, 3104, 3122, 3132, 3142, 3144, 3149, 3160, 3180, 3183, 3192, 3192, 3194, 3200, 3207, 3209, 3210, 3462
Zero-point energy: 224.7 kcal/mol
Entropy at 298.15 K (vibrations below 60 cm^-1 counted as 60): 655.1 J/(mol K)
Rotational constants (GHz): 0.376, 0.164, 0.146